Torsional energies, calculated (gas phase, the rest relaxed at each angle, atoms numbered as in the SMILES, hydrogens last, machine-learned potential, ±0.4 kJ/mol)

CC#C[C@H]1C=C[C@@H](C2CC2)C=C1:

C6-C7-C8-C9 angle (degrees)  energy (kJ/mol)
0                            8
15                           12
30                           13
45                           11
60                           6
75                           4
90                           5
105                          8
120                          13
135                          19
150                          21
165                          15
180                          7
195                          2
210                          0
225                          3
240                          10
255                          18
270                          21
285                          17
300                          11
315                          6
330                          4
345                          5

CC1(CC#N)OCCO1:

C1-C2-C3-C4 angle (degrees)  energy (kJ/mol)
0                            18
15                           15
30                           9
45                           5
60                           4
75                           6
90                           12
105                          18
120                          19
135                          14
150                          7
165                          1
180                          0
195                          1
210                          7
225                          14
240                          19
255                          18
270                          12
285                          6
300                          4
315                          5
330                          9
345                          15